Conformers (calculated, gas phase, atoms numbered as in the SMILES, hydrogens last, ±0.4 kJ/mol):

**C=C(C)[C@H](C[SiH3])N=O**

| conformer | shape | relative energy (kJ/mol) |
| --- | --- | --- |
| 1 | C1-C2-C4-C5 -128°; C2-C4-C5-Si6 60°; C2-C4-N7-O8 -131° | 0.00 |
| 2 | C1-C2-C4-C5 25°; C2-C4-C5-Si6 68°; C2-C4-N7-O8 -98° | 4.70 |
| 3 | C1-C2-C4-C5 -128°; C2-C4-C5-Si6 169°; C2-C4-N7-O8 -132° | 6.45 |
| 4 | C1-C2-C4-C5 17°; C2-C4-C5-Si6 173°; C2-C4-N7-O8 -97° | 7.32 |
| 5 | C1-C2-C4-C5 109°; C2-C4-C5-Si6 -49°; C2-C4-N7-O8 -128° | 10.66 |

19
C=C(C)[C@H](C[SiH3])N=O conformer 1, 0.00 kJ/mol
C -1.8917 -0.7333 -0.8323
C -0.6239 -0.3166 -0.8570
C -0.1350 0.7357 -1.8067
C 0.3759 -0.9184 0.0934
C 1.1647 0.1089 0.9067
Si 0.0776 1.2031 1.9775
N 1.3955 -1.6605 -0.7236
O 1.5959 -2.7805 -0.3255
H -2.6294 -0.3160 -1.5038
H -2.2194 -1.4965 -0.1401
H -0.9150 1.0026 -2.5158
H 0.1600 1.6395 -1.2712
H 0.7366 0.3830 -2.3578
H -0.1056 -1.6444 0.7507
H 1.8666 -0.4209 1.5555
H 1.7648 0.7323 0.2398
H -0.7472 2.1009 1.1470
H -0.8092 0.3634 2.8067
H 0.9389 2.0178 2.8563

19
C=C(C)[C@H](C[SiH3])N=O conformer 2, 4.70 kJ/mol
C -1.2071 0.0013 1.4032
C -0.3522 0.7261 0.6791
C -0.4545 2.2167 0.5610
C 0.8377 0.1123 -0.0185
C 0.7501 -1.3633 -0.3657
Si -0.5184 -1.7789 -1.6861
N 1.9752 0.2683 0.9673
O 2.6803 1.2181 0.7394
H -2.0258 0.4763 1.9252
H -1.1235 -1.0715 1.4914
H -1.2783 2.6037 1.1560
H 0.4695 2.6952 0.8902
H -0.6076 2.5074 -0.4795
H 1.0985 0.7141 -0.8925
H 1.7248 -1.6861 -0.7426
H 0.5666 -1.9544 0.5332
H -1.9003 -1.6736 -1.1848
H -0.3522 -0.8519 -2.8246
H -0.2828 -3.1595 -2.1517

19
C=C(C)[C@H](C[SiH3])N=O conformer 3, 6.45 kJ/mol
C -2.2623 0.0984 -1.1561
C -1.1016 -0.4498 -0.7906
C -0.4959 -1.6190 -1.5073
C -0.3572 0.1073 0.3939
C 1.1127 0.4326 0.1000
Si 1.9908 1.4257 1.4330
N -0.3438 -0.9497 1.4587
O -0.6598 -0.5322 2.5452
H -2.8152 -0.2789 -2.0052
H -2.6822 0.9371 -0.6181
H -1.1696 -1.9865 -2.2776
H 0.4472 -1.3438 -1.9803
H -0.2843 -2.4297 -0.8100
H -0.8819 0.9749 0.7992
H 1.6623 -0.4933 -0.0853
H 1.1532 1.0098 -0.8270
H 1.2498 2.6791 1.6771
H 2.0880 0.6685 2.6939
H 3.3498 1.7494 0.9567

19
C=C(C)[C@H](C[SiH3])N=O conformer 4, 7.32 kJ/mol
C 0.3301 -2.1603 -0.3774
C -0.2380 -1.2631 0.4302
C -1.0432 -1.6545 1.6328
C -0.0771 0.2265 0.2201
C 0.4075 0.6623 -1.1546
Si 0.3907 2.5207 -1.4179
N 0.9874 0.6383 1.2094
O 0.5457 1.0801 2.2399
H 0.9094 -1.8698 -1.2409
H 0.2150 -3.2187 -0.1904
H -0.6291 -1.2175 2.5425
H -2.0664 -1.2866 1.5436
H -1.0704 -2.7354 1.7486
H -1.0014 0.7308 0.5154
H -0.2193 0.1994 -1.9194
H 1.4241 0.2942 -1.3094
H -0.9940 3.0217 -1.2973
H 0.9029 2.8322 -2.7661
H 1.2263 3.1997 -0.4092

**C=C(C)C[C@H](Cl)N=O**

| conformer | shape | relative energy (kJ/mol) |
| --- | --- | --- |
| 1 | C1-C2-C4-C5 -114°; C2-C4-C5-Cl6 -178°; C4-C5-N7-O8 -115° | 0.00 |
| 2 | C1-C2-C4-C5 122°; C2-C4-C5-Cl6 -60°; C4-C5-N7-O8 -102° | 0.32 |
| 3 | C1-C2-C4-C5 6°; C2-C4-C5-Cl6 -174°; C4-C5-N7-O8 -131° | 2.28 |
| 4 | C1-C2-C4-C5 87°; C2-C4-C5-Cl6 -180°; C4-C5-N7-O8 -123° | 2.85 |
| 5 | C1-C2-C4-C5 -5°; C2-C4-C5-Cl6 -72°; C4-C5-N7-O8 -115° | 4.35 |

16
C=C(C)C[C@H](Cl)N=O conformer 1, 0.00 kJ/mol
C -0.1262 1.9536 -0.3417
C 0.3148 0.7900 0.1382
C 0.5055 0.5474 1.6061
C 0.6435 -0.3505 -0.7892
C -0.2978 -1.5291 -0.6088
Cl 0.1497 -2.8744 -1.6685
N -1.6670 -1.1076 -1.0525
O -2.4574 -1.1064 -0.1446
H -0.3565 2.7788 0.3180
H -0.2672 2.1067 -1.4026
H -0.1962 -0.2014 1.9783
H 0.3511 1.4611 2.1750
H 1.5113 0.1766 1.8108
H 1.6556 -0.7145 -0.6009
H 0.5902 -0.0300 -1.8292
H -0.3536 -1.9004 0.4115

16
C=C(C)C[C@H](Cl)N=O conformer 2, 0.32 kJ/mol
C -1.5279 -0.9086 -1.2338
C -0.8636 -0.3642 -0.2143
C -1.5165 0.5544 0.7746
C 0.5954 -0.6581 -0.0045
C 1.4675 0.5875 0.0039
Cl 1.3712 1.4825 -1.5154
N 2.8892 0.1273 0.1381
O 3.2989 0.2690 1.2613
H -2.5815 -0.7153 -1.3797
H -1.0342 -1.5562 -1.9446
H -1.1040 1.5625 0.7037
H -1.3533 0.2090 1.7972
H -2.5874 0.6179 0.5977
H 0.7401 -1.1394 0.9683
H 0.9654 -1.3337 -0.7755
H 1.2407 1.2654 0.8229

16
C=C(C)C[C@H](Cl)N=O conformer 3, 2.28 kJ/mol
C 0.9702 0.8287 -0.9831
C 0.4515 -0.3272 -0.5647
C 0.6354 -1.6015 -1.3341
C -0.3450 -0.4910 0.7032
C -0.6646 0.7874 1.4384
Cl -1.4549 0.4357 2.9872
N -1.7055 1.5555 0.6704
O -1.4044 2.7087 0.5096
H 1.5440 0.8684 -1.8983
H 0.8437 1.7591 -0.4495
H -0.3296 -2.0072 -1.6417
H 1.1188 -2.3596 -0.7154
H 1.2422 -1.4412 -2.2219
H 0.1969 -1.1505 1.3847
H -1.2902 -0.9931 0.4806
H 0.1915 1.4278 1.6347

16
C=C(C)C[C@H](Cl)N=O conformer 4, 2.85 kJ/mol
C -1.3935 1.1018 0.8042
C -0.3554 0.7862 0.0278
C -0.3337 1.0683 -1.4445
C 0.8654 0.1169 0.6147
C 0.7220 -1.3948 0.6542
Cl 2.1675 -2.1511 1.3486
N 0.6488 -1.9325 -0.7434
O -0.3519 -2.5744 -0.9343
H -1.3800 0.9095 1.8688
H -2.2798 1.5647 0.3939
H 0.4896 1.7428 -1.6854
H -0.1727 0.1584 -2.0235
H -1.2642 1.5272 -1.7702
H 1.7594 0.3580 0.0384
H 1.0284 0.4484 1.6392
H -0.1500 -1.7295 1.2116

**C=C(C)C[C@H](N=O)C(C)(C)C**

| conformer | shape | relative energy (kJ/mol) |
| --- | --- | --- |
| 1 | C1-C2-C4-C5 118°; C2-C4-C5-N6 -67°; C4-C5-N6-O7 107°; C4-C5-C8-C9 173° | 0.00 |
| 2 | C1-C2-C4-C5 -2°; C2-C4-C5-N6 -76°; C4-C5-N6-O7 124°; C4-C5-C8-C9 51° | 2.10 |
| 3 | C1-C2-C4-C5 -104°; C2-C4-C5-N6 -82°; C4-C5-N6-O7 125°; C4-C5-C8-C9 51° | 4.07 |
| 4 | C1-C2-C4-C5 -125°; C2-C4-C5-N6 -173°; C4-C5-N6-O7 101°; C4-C5-C8-C9 -77° | 4.24 |
| 5 | C1-C2-C4-C5 1°; C2-C4-C5-N6 -70°; C4-C5-N6-O7 -24°; C4-C5-C8-C9 -66° | 6.15 |

**C=C(C)C[C@H](N=O)C1CC1**

| conformer | shape | relative energy (kJ/mol) |
| --- | --- | --- |
| 1 | C1-C2-C4-C5 -109°; C2-C4-C5-N6 -77°; C4-C5-N6-O7 137°; C4-C5-C8-C9 -91° | 0.00 |
| 2 | C1-C2-C4-C5 -113°; C2-C4-C5-N6 -171°; C4-C5-N6-O7 -8°; C4-C5-C8-C9 -162° | 1.99 |
| 3 | C1-C2-C4-C5 2°; C2-C4-C5-N6 -68°; C4-C5-N6-O7 -33°; C4-C5-C8-C9 -89° | 2.37 |
| 4 | C1-C2-C4-C5 111°; C2-C4-C5-N6 79°; C4-C5-N6-O7 -128°; C4-C5-C8-C9 -81° | 3.29 |
| 5 | C1-C2-C4-C5 113°; C2-C4-C5-N6 -65°; C4-C5-N6-O7 -30°; C4-C5-C8-C9 -159° | 3.49 |

**C=C(C)C[C@H](N=O)SC**

| conformer | shape | relative energy (kJ/mol) |
| --- | --- | --- |
| 1 | C1-C2-C4-C5 109°; C2-C4-C5-N6 -67°; C4-C5-N6-O7 141°; C4-C5-S8-C9 -171° | 0.00 |
| 2 | C1-C2-C4-C5 -5°; C2-C4-C5-N6 -71°; C4-C5-N6-O7 143°; C4-C5-S8-C9 -171° | 0.15 |
| 3 | C1-C2-C4-C5 -123°; C2-C4-C5-N6 175°; C4-C5-N6-O7 140°; C4-C5-S8-C9 -173° | 0.82 |
| 4 | C1-C2-C4-C5 -127°; C2-C4-C5-N6 177°; C4-C5-N6-O7 -25°; C4-C5-S8-C9 52° | 3.28 |
| 5 | C1-C2-C4-C5 109°; C2-C4-C5-N6 74°; C4-C5-N6-O7 138°; C4-C5-S8-C9 -167° | 4.16 |